A distorted molecule: calculated positions (Å) and forces (eV/Å, ±0.009); atoms in the order of the SMILES, hydrogens last

CCC#CCCF

Energy above the relaxed shape: 0.883 eV

Positions:
C1 -1.382 0.408 2.364
C2 0.039 0.989 1.977
C3 0.365 0.687 0.609
C4 0.724 0.366 -0.525
C5 1.039 -0.022 -1.848
C6 0.358 -1.235 -2.285
F7 0.769 -1.653 -3.592
H8 -1.735 0.643 3.318
H9 -1.381 -0.719 2.213
H10 -2.134 0.701 1.712
H11 0.754 0.568 2.685
H12 -0.025 1.982 2.073
H13 0.673 0.727 -2.565
H14 2.113 -0.027 -1.999
H15 -0.779 -1.161 -2.329
H16 0.675 -2.192 -1.656

Forces:
C1 2.064 -2.450 -1.264
C2 -1.734 -3.703 0.707
C3 1.193 -1.155 -2.689
C4 -1.351 0.982 3.693
C5 0.469 1.632 -2.042
C6 -0.687 -4.953 0.022
F7 -0.269 0.989 0.789
H8 0.014 0.351 1.708
H9 0.218 1.242 0.543
H10 -1.167 1.006 -1.511
H11 0.150 0.187 -0.236
H12 0.073 3.837 0.645
H13 0.203 0.337 0.264
H14 0.174 -0.493 -0.029
H15 1.590 0.068 0.254
H16 -0.941 2.125 -0.851

Bond to hydrogen, length, relaxed length, force on H away from its neighbour:
C1–H8 1.044 1.089 1.635
C1–H9 1.137 1.088 -1.303
C1–H10 1.038 1.087 2.079
C2–H11 1.091 1.090 -0.127
C2–H12 1.000 1.091 3.869
C5–H13 1.100 1.090 -0.010
C5–H14 1.085 1.089 0.179
C6–H15 1.140 1.088 -1.591
C6–H16 1.188 1.088 -2.413